## Enthalpies of homolysis, calculated (gas phase, 298.15 K, ±2 kJ/mol)

### CN(C)c1cnc(C(=O)O)cn1

bond: radicals formed; enthalpy of homolysis (kJ/mol)
O-H: CN(C)c1cnc(C([O])=O)cn1 + [H]; 467
C-O: CN(C)c1cnc([C]=O)cn1 + [OH]; 465
C-H: CN(C)c1cnc(C(=O)O)[c]n1 + [H]; 457
C-H: CN(C)c1[c]nc(C(=O)O)cn1 + [H]; 441
C-C: CN(C)c1cn[c]cn1 + O=[C]O; 439
C-N: C[N]C + O=C(O)c1cn[c]cn1; 418
C-H: [CH2]N(C)c1cnc(C(=O)O)cn1 + [H]; 381
C-N: [CH3] + C[N]c1cnc(C(=O)O)cn1; 318

### C=Cc1coc(Cl)n1

C-C: [CH]=C + Clc1n[c]co1; 523
C-H: C=Cc1[c]oc(Cl)n1 + [H]; 509
C-H: [CH]=Cc1coc(Cl)n1 + [H]; 473
C-H: C=[C]c1coc(Cl)n1 + [H]; 450
C-Cl: C=Cc1co[c]n1 + [Cl]; 416

### C#CCC(C=Cc1ccco1)OC=C

C-H: [C]#CCC(C=Cc1ccco1)OC=C + [H]; 555
C-C: [CH]=CC(CC#C)OC=C + [c]1ccco1; 532
C-C: [C]#C + [CH2]C(C=Cc1ccco1)OC=C; 526
C-H: C#CCC(C=Cc1c[c]co1)OC=C + [H]; 503
C-H: C#CCC(C=Cc1[c]cco1)OC=C + [H]; 499
C-H: C#CCC(C=Cc1cc[c]o1)OC=C + [H]; 498
C-H: [CH]=COC(C=Cc1ccco1)CC#C + [H]; 472
C-H: C#CCC([C]=Cc1ccco1)OC=C + [H]; 462
C-H: C#CCC(C=Cc1ccco1)O[C]=C + [H]; 453
C-H: C#CCC(C=[C]c1ccco1)OC=C + [H]; 433
C-O: C#CCC([O])C=Cc1ccco1 + [CH]=C; 421
C-C: C#CC[CH]OC=C + [CH]=Cc1ccco1; 420
C-H: C#C[CH]C(C=Cc1ccco1)OC=C + [H]; 376
C-H: C#CC[C](C=Cc1ccco1)OC=C + [H]; 327
C-C: C#C[CH2] + C=CO[CH]C=Cc1ccco1; 235
C-O: C#CC[CH]C=Cc1ccco1 + C=C[O]; 194

### O=C(c1ccccc1)c1cccc2nsnc12

C-H: O=C(c1ccccc1)c1cc[c]c2nsnc12 + [H]; 481
C-H: O=C(c1ccccc1)c1[c]ccc2nsnc12 + [H]; 477
C-H: O=C(c1ccccc1)c1c[c]cc2nsnc12 + [H]; 473
C-H: O=C(c1c[c]ccc1)c1cccc2nsnc12 + [H]; 472
C-H: O=C(c1cc[c]cc1)c1cccc2nsnc12 + [H]; 472
C-H: O=C(c1[c]cccc1)c1cccc2nsnc12 + [H]; 470
C-C: O=[C]c1cccc2nsnc12 + [c]1ccccc1; 410
C-C: O=[C]c1ccccc1 + [c]1cccc2nsnc12; 407